## Proton affinities (computed, gas phase, 298.15 K, from a machine-learned potential, ±0.5 kcal/mol)

### C#CC1CCN(Cl)C1

ion formed,atom,proton affinity (kcal/mol)
C#CC1CC[NH+](Cl)C1,N,212.4

### C#CC1CCN(F)C1

ion formed,atom,proton affinity (kcal/mol)
C#CC1CC[NH+](F)C1,N,206.7

### C#CC1CCN(N)C1

ion formed,atom,proton affinity (kcal/mol)
C#CC1CC[NH+](N)C1,N,224.7
C#CC1CCN([NH3+])C1,N,213.3